**Reaction thermochemistry (computed, isolated molecules, 298.15 K, ±0.9 kcal/mol)**

| reaction | type | ΔH (kcal/mol) |
| --- | --- | --- |
| CSCNS(=O)(=O)c1cccc(C(C)C)c1 + ClCl ⇌ CC(C)c1cccc(S(=O)(=O)NCSCCl)c1 + Cl | chlorination of a saturated carbon | -27.7 |
| CSCNS(=O)(=O)c1cccc(C(C)C)c1 + O[N+](=O)[O-] ⇌ CSCNS(=O)(=O)c1cc(C(C)C)cc([N+](=O)[O-])c1 + O | nitration of the aromatic ring with nitric acid | -28.7 |
| CSCNS(=O)(=O)c1cccc(C(C)C)c1 + C ⇌ CC + CCc1cccc(S(=O)(=O)NCSC)c1 | exchange of groups with methane | 4.0 |
| CSCNS(=O)(=O)c1cccc(C(C)C)c1 + ClCl ⇌ CSCNS(=O)(=O)c1cc(Cl)cc(C(C)C)c1 + Cl | chlorination of the aromatic ring | -28.7 |